Isomers, computed (isolated molecules, 298.15 K, ±0.4 kcal/mol)

C15H22N2O5:

{"isomer": "C#C[C@]1(NO)C[C@H]2CN(C(=O)OC)CCC[C@]2(C=O)C[C@H]1O", "enthalpy_above_the_lowest_of_these_kcal_per_mol": 0.0}
{"isomer": "C#C[C@]1(NO)C[C@H]2CN(C(=O)OC)CCC[C@]2(C=O)C[C@@H]1O", "enthalpy_above_the_lowest_of_these_kcal_per_mol": 2.0}
{"isomer": "C#C[C@]1(NO)C[C@@H]2CN(C(=O)OC)CCC[C@]2(C=O)C[C@H]1O", "enthalpy_above_the_lowest_of_these_kcal_per_mol": 1.8}
{"isomer": "C#C[C@]1(NO)C[C@@H]2CN(C(=O)OC)CCC[C@]2(C=O)C[C@@H]1O", "enthalpy_above_the_lowest_of_these_kcal_per_mol": 3.2}

C8H8FNOSi:

{"isomer": "N#CCO[SiH2]c1ccc(F)cc1", "enthalpy_above_the_lowest_of_these_kcal_per_mol": 8.3}
{"isomer": "N#Cc1ccc([SiH2]OCF)cc1", "enthalpy_above_the_lowest_of_these_kcal_per_mol": 0.0}